Calculated reaction thermochemistry (isolated molecules, 298.15 K, ±3 kJ/mol):

| reaction | type | reaction enthalpy (kJ/mol) | ΔG (kJ/mol) |
| --- | --- | --- | --- |
| NC(=O)C1CCN(N)C1 + ClCl (chlorine) → NC(=O)C1CN(N)CC1Cl + Cl (hydrogen chloride) | chlorination of a saturated carbon | -119.3 | -117.1 |
| NC(=O)C1CCN(N)C1 + ClCl (chlorine) → NC(=O)C1CC(Cl)N(N)C1 + Cl (hydrogen chloride) | chlorination of a saturated carbon | -147.6 | -145.3 |